Computed isomers (isolated molecules, 298.15 K, from a machine-learned potential, ±1.3 kJ/mol):

C15H13N3O5S:

isomer: ΔH relative to the lowest isomer listed (kJ/mol)
- C#C/C(=N\O)[C@H](C)Oc1nnc(CSc2ccccc2C(=O)O)o1: 0
- C#C/C(=N/O)[C@H](C)Oc1nnc(CSc2ccccc2C(=O)O)o1: 13

C15H21N5:

- c1cnnc(/N=N/[C@H]2CC[C@@H]3[C@H]4C[C@H]4CCN[C@H]3C2)c1: 0
- c1cnnc(/N=N/[C@H]2CC[C@@H]3[C@@H]4C[C@@H]4CCN[C@H]3C2)c1: 5
- c1cnnc(/N=N/[C@H]2CC[C@@H]3[C@H]4C[C@H]4CCN[C@@H]3C2)c1: 9
- c1cnnc(/N=N/[C@H]2CC[C@H]3[C@@H]4C[C@@H]4CCN[C@H]3C2)c1: 14

C9H18NP:

- CP(C)[C@H]1CC[C@H]2CCN[C@H]21: 0
- CP(C)[C@H]1CC[C@@H]2CCN[C@@H]21: 1
- CP(C)[C@H]1CC[C@H]2CCN[C@@H]21: 42
- CP(C)[C@H]1CC[C@@H]2CCN[C@H]21: 45